Conformers, calculated (isolated molecules, atoms numbered as in the SMILES, hydrogens last, from a machine-learned potential, ±0.4 kJ/mol)

**CC(C)[C@H]1C[C@@H]1/C=C/Oc1ccccc1**

conformer,shape,energy above the lowest (kJ/mol)
1,C1-C2-C4-C5 82°; C5-C6-C7-C8 -101°; C7-C8-O9-C10 -147°; C8-O9-C10-C11 -158°,0.00
2,C1-C2-C4-C5 83°; C5-C6-C7-C8 19°; C7-C8-O9-C10 -149°; C8-O9-C10-C11 25°,0.15
3,C1-C2-C4-C5 84°; C5-C6-C7-C8 24°; C7-C8-O9-C10 -144°; C8-O9-C10-C11 24°,0.21
4,C1-C2-C4-C5 -159°; C5-C6-C7-C8 -104°; C7-C8-O9-C10 -149°; C8-O9-C10-C11 26°,6.54

**C[C@]1(C(N)=O)CCC[C@](O)(S(=O)(=O)CS(N)(=O)=O)O[C@H]1Br**

conformer,shape,energy above the lowest (kJ/mol)
1,C1-C2-C3-N4 152°; C2-C3-N4-H25 -179°; C8-C9-O10-H33 -62°; C8-C9-S11-O12 -62°; C9-S11-C14-S15 156°; hydrogen bond N4-H···O19 1.98 Å; hydrogen bond N16-H···O12 2.20 Å,0.00
2,C1-C2-C3-N4 72°; C2-C3-N4-H25 14°; C8-C9-O10-H33 -163°; C8-C9-S11-O12 -56°; C9-S11-C14-S15 -100°,2.41
3,C1-C2-C3-N4 71°; C2-C3-N4-H25 176°; C8-C9-O10-H33 -64°; C8-C9-S11-O12 -59°; C9-S11-C14-S15 -150°,5.18
4,C1-C2-C3-N4 -68°; C2-C3-N4-H25 14°; C8-C9-O10-H33 159°; C8-C9-S11-O12 -84°; C9-S11-C14-S15 62°; hydrogen bond N16-H···O19 2.22 Å,16.83
5,C1-C2-C3-N4 171°; C2-C3-N4-H25 -172°; C8-C9-O10-H33 174°; C8-C9-S11-O12 -177°; C9-S11-C14-S15 -142°; hydrogen bond N4-H···O19 2.13 Å,23.73

**C[C@]1(C(N)=O)CCC[C@@](O)(S(=O)(=O)CS(N)(=O)=O)O[C@H]1Br**

conformer,shape,energy above the lowest (kJ/mol)
1,C1-C2-C3-N4 -116°; C2-C3-N4-H25 -18°; C8-C9-O10-H33 172°; C8-C9-S11-O12 47°; C9-S11-C14-S15 80°; hydrogen bond O10-H···O18 1.79 Å; hydrogen bond N16-H···O13 2.26 Å,0.00
2,C1-C2-C3-N4 174°; C2-C3-N4-H25 -11°; C8-C9-O10-H33 171°; C8-C9-S11-O12 50°; C9-S11-C14-S15 77°; hydrogen bond N4-H···O19 2.17 Å; hydrogen bond O10-H···O18 1.74 Å,6.25
3,C1-C2-C3-N4 177°; C2-C3-N4-H25 -177°; C8-C9-O10-H33 -172°; C8-C9-S11-O12 -6°; C9-S11-C14-S15 -79°; hydrogen bond N4-H···O13 2.28 Å; hydrogen bond N4-H···O19 2.25 Å; hydrogen bond O10-H···O18 1.85 Å,15.20
4,C1-C2-C3-N4 -115°; C2-C3-N4-H25 -16°; C8-C9-O10-H33 169°; C8-C9-S11-O12 -99°; C9-S11-C14-S15 55°; hydrogen bond O10-H···O18 1.86 Å,16.13
5,C1-C2-C3-N4 9°; C2-C3-N4-H25 17°; C8-C9-O10-H33 167°; C8-C9-S11-O12 -36°; C9-S11-C14-S15 148°; hydrogen bond O10-H···O13 2.21 Å,21.99